Enthalpies of isomers of C14H14N2, calculated (isolated molecules, 298.15 K, machine-learned potential, ±0.3 kcal/mol)

isomer: relative enthalpy (kcal/mol)
c1ccc(C[C@H]2N[C@@H]2c2ccncc2)cc1: 0.0
c1ccc(C[C@H]2N[C@H]2c2ccncc2)cc1: 0.1